**Reaction thermochemistry (calculated, isolated molecules, 298.15 K, ±0.5 kcal/mol)**

reaction: type, ΔH (kcal/mol), ΔG (kcal/mol), log10 K
- CN(C)CN + ClCl ⇌ CN(CN)CCl + Cl: chlorination of a saturated carbon, -34.7, -34.3, 25.2
- CN(C)CN + ClCl ⇌ CN(C)C(N)Cl + Cl: chlorination of a saturated carbon, -37.9, -37.7, 27.7
- CP(C)CN + ClCl ⇌ CP(CN)CCl + Cl: chlorination of a saturated carbon, -27.7, -27.1, 19.8
- CP(C)CN + ClCl ⇌ CP(C)C(N)Cl + Cl: chlorination of a saturated carbon, -35.4, -34.6, 25.4
- Cc1ccc(CN)cc1 + ClCl ⇌ Cc1ccc(C(N)Cl)cc1 + Cl: chlorination of a saturated carbon, -34.3, -33.2, 24.3
- Cc1ccc(CN)cc1 + ClCl ⇌ Cc1ccc(CN)c(Cl)c1 + Cl: chlorination of the aromatic ring, -30.6, -29.6, 21.7
- Cc1ccc(CN)cc1 + O[N+](=O)[O-] ⇌ Cc1ccc(CN)c([N+](=O)[O-])c1 + O: nitration of the aromatic ring with nitric acid, -29.6, -27.5, 20.1
- Cc1ccc(CN)cc1 + ClCl ⇌ NCc1ccc(CCl)cc1 + Cl: chlorination of a saturated carbon, -27.5, -26.4, 19.4
- N#CCN + ClCl ⇌ N#CC(N)Cl + Cl: chlorination of a saturated carbon, -27.5, -27.0, 19.8
- N#CCN + C ⇌ CC#N + CN: exchange of groups with methane, 1.9, 0.9, -0.7
- N#CCN + C ⇌ C#N + CCN: exchange of groups with methane, 8.2, 7.9, -5.8
- N#CCN + O ⇌ NCC(N)=O: addition of water to the C≡N bond, -20.2, -9.0, 6.6